Bond dissociation enthalpies, computed (gas phase, 298.15 K, machine-learned potential, ±0.02 eV):

**OC1CCCCN1**

| bond | radicals formed | bond dissociation enthalpy (eV) |
| --- | --- | --- |
| C-O | hydroxyl radical, [OH] + [CH]1CCCCN1 | 4.060 |
| O-H | [O]C1CCCCN1 + hydrogen atom, [H] | 4.592 |
| C-H | O[C]1CCCCN1 + hydrogen atom, [H] | 4.029 |
| C-H | OC1[CH]CCCN1 + hydrogen atom, [H] | 4.392 |
| C-H | OC1C[CH]CCN1 + hydrogen atom, [H] | 4.293 |
| C-H | OC1CC[CH]CN1 + hydrogen atom, [H] | 4.334 |
| C-H | OC1CCC[CH]N1 + hydrogen atom, [H] | 3.996 |
| N-H | OC1CCCC[N]1 + hydrogen atom, [H] | 4.126 |

**OCC1CCCC(C(F)(F)F)N1**

| bond | radicals formed | bond dissociation enthalpy (eV) |
| --- | --- | --- |
| C-O | hydroxyl radical, [OH] + [CH2]C1CCCC(C(F)(F)F)N1 | 4.153 |
| C-C | [CH2]O + FC(F)(F)C1CCC[CH]N1 | 3.554 |
| C-C | OCC1CCC[CH]N1 + F[C](F)F | 4.055 |
| C-F | OCC1CCCC([C](F)F)N1 + fluorine atom, [F] | 5.542 |
| O-H | [O]CC1CCCC(C(F)(F)F)N1 + hydrogen atom, [H] | 4.576 |
| C-H | O[CH]C1CCCC(C(F)(F)F)N1 + hydrogen atom, [H] | 4.088 |
| C-H | OC[C]1CCCC(C(F)(F)F)N1 + hydrogen atom, [H] | 3.963 |
| C-H | OCC1[CH]CCC(C(F)(F)F)N1 + hydrogen atom, [H] | 4.366 |
| C-H | OCC1C[CH]CC(C(F)(F)F)N1 + hydrogen atom, [H] | 4.315 |
| C-H | OCC1CC[CH]C(C(F)(F)F)N1 + hydrogen atom, [H] | 4.380 |
| C-H | OCC1CCC[C](C(F)(F)F)N1 + hydrogen atom, [H] | 3.923 |
| N-H | OCC1CCCC(C(F)(F)F)[N]1 + hydrogen atom, [H] | 4.143 |